# Computed conformers of CCOCC(F)F (gas phase, atoms numbered as in the SMILES, hydrogens last, ±0.1 kcal/mol)

| conformer | shape | relative energy (kcal/mol) |
| --- | --- | --- |
| 1 | C1-C2-O3-C4 177°; C2-O3-C4-C5 176°; O3-C4-C5-F6 -71° | 0.00 |
| 2 | C1-C2-O3-C4 175°; C2-O3-C4-C5 89°; O3-C4-C5-F6 172° | 0.31 |
| 3 | C1-C2-O3-C4 79°; C2-O3-C4-C5 -176°; O3-C4-C5-F6 -172° | 1.21 |
| 4 | C1-C2-O3-C4 -81°; C2-O3-C4-C5 -97°; O3-C4-C5-F6 -173° | 1.23 |
| 5 | C1-C2-O3-C4 180°; C2-O3-C4-C5 -180°; O3-C4-C5-F6 -59° | 1.76 |